**Conformers, computed (gas phase, atoms numbered as in the SMILES, hydrogens last, from a machine-learned potential, ±0.1 kcal/mol)**

CN(C)C1=C[C@H](CCO)C1:

{"conformer": "1", "shape": "C1-N2-C4-C5 -13°; C5-C6-C7-C8 -45°; C6-C7-C8-O9 71°; C7-C8-O9-H23 -62°", "energy_above_the_lowest_kcal_per_mol": 0.00}
{"conformer": "2", "shape": "C1-N2-C4-C5 12°; C5-C6-C7-C8 71°; C6-C7-C8-O9 -179°; C7-C8-O9-H23 180°", "energy_above_the_lowest_kcal_per_mol": 0.50}
{"conformer": "3", "shape": "C1-N2-C4-C5 149°; C5-C6-C7-C8 -172°; C6-C7-C8-O9 -63°; C7-C8-O9-H23 -61°", "energy_above_the_lowest_kcal_per_mol": 0.52}
{"conformer": "4", "shape": "C1-N2-C4-C5 12°; C5-C6-C7-C8 76°; C6-C7-C8-O9 -60°; C7-C8-O9-H23 -52°", "energy_above_the_lowest_kcal_per_mol": 0.69}
{"conformer": "5", "shape": "C1-N2-C4-C5 -12°; C5-C6-C7-C8 -174°; C6-C7-C8-O9 175°; C7-C8-O9-H23 58°", "energy_above_the_lowest_kcal_per_mol": 0.75}

CN(C)C1=C[C@H](c2ccccc2)C1:

{"conformer": "1", "shape": "C1-N2-C4-C5 149°; C5-C6-C7-C8 -34°", "energy_above_the_lowest_kcal_per_mol": 0.00}
{"conformer": "2", "shape": "C1-N2-C4-C5 -151°; C5-C6-C7-C8 -36°", "energy_above_the_lowest_kcal_per_mol": 0.22}

CN(C)[C@H]1C=C(c2ccc(Cl)cc2)C1:

{"conformer": "1", "shape": "C1-N2-C4-C5 66°; C5-C6-C7-C8 180°", "energy_above_the_lowest_kcal_per_mol": 0.00}
{"conformer": "2", "shape": "C1-N2-C4-C5 -176°; C5-C6-C7-C8 180°", "energy_above_the_lowest_kcal_per_mol": 0.29}

CN(C)[C@H]1C=C(c2ccc(N)cc2)C1:

{"conformer": "1", "shape": "C1-N2-C4-C5 66°; C5-C6-C7-C8 180°; C9-C10-N11-H25 -26°", "energy_above_the_lowest_kcal_per_mol": 0.00}
{"conformer": "2", "shape": "C1-N2-C4-C5 -175°; C5-C6-C7-C8 -180°; C9-C10-N11-H25 156°", "energy_above_the_lowest_kcal_per_mol": 0.27}